Electron affinities of radicals (calculated, isolated molecules, 298.15 K, ±0.5 kcal/mol)

radical,anion,electron affinity (kcal/mol)
[NH]Cc1nc(N)c[nH]1,[NH-]Cc1nc(N)c[nH]1,31.8
[NH]c1c[nH]c(CN)n1,[NH-]c1c[nH]c(CN)n1,20.9
NCC1=NC(N)=C[N]1,NCc1nc(N)c[n-]1,46.3
NCc1nc([S])c[nH]1,NCc1nc([S-])c[nH]1,42.7
NCC1=NC(S)=C[N]1,NCc1nc(S)c[n-]1,61.2
[NH]c1c[nH]c(C(=O)O)n1,[NH-]c1c[nH]c(C(=O)O)n1,41.7
NC1=C[N]C(C(=O)O)=N1,Nc1c[n-]c(C(=O)O)n1,65.5
Nc1c[nH]c(C([O])=O)n1,Nc1c[nH]c(C(=O)[O-])n1,85.5
[NH]c1c[nH]c(C(F)(F)F)n1,[NH-]c1c[nH]c(C(F)(F)F)n1,34.7
NC1=C[N]C(C(F)(F)F)=N1,Nc1c[n-]c(C(F)(F)F)n1,60.6